**Proton affinities (calculated, gas phase, 298.15 K, machine-learned potential, ±0.4 kcal/mol)**

**FC(Cl)C1CO1**

ion formed,atom,proton affinity (kcal/mol)
FC(Cl)C1C[OH+]1,O,180.7

**N=C(N)CCCl**

ion formed,atom,proton affinity (kcal/mol)
NC(=[NH2+])CCCl,N,232.4